Conformers (computed, isolated molecules, atoms numbered as in the SMILES, hydrogens last, machine-learned potential, ±0.1 kcal/mol)

C#C[C@@]1(C(=C)P(C)C)C[C@@H]1[C@H](Cc1nnno1)[Si](C)(C)C

conformer,shape,ΔE (kcal/mol)
1,C2-C3-C4-C5 131°; C3-C4-P6-C7 91°; C9-C10-C11-C12 -158°; C10-C11-C12-C13 161°; C11-C12-C13-N14 132°,0.00
2,C2-C3-C4-C5 135°; C3-C4-P6-C7 93°; C9-C10-C11-C12 -157°; C10-C11-C12-C13 164°; C11-C12-C13-N14 128°,0.01
3,C2-C3-C4-C5 137°; C3-C4-P6-C7 90°; C9-C10-C11-C12 -154°; C10-C11-C12-C13 -72°; C11-C12-C13-N14 -112°,0.58
4,C2-C3-C4-C5 105°; C3-C4-P6-C7 60°; C9-C10-C11-C12 -165°; C10-C11-C12-C13 -67°; C11-C12-C13-N14 75°,1.50
5,C2-C3-C4-C5 154°; C3-C4-P6-C7 -166°; C9-C10-C11-C12 -162°; C10-C11-C12-C13 158°; C11-C12-C13-N14 -34°,1.90

C#C[C@@]1(C(=C)P(C)C)C[C@H]1[C@@H](Cc1nnno1)[Si](C)(C)C

conformer,shape,ΔE (kcal/mol)
1,C2-C3-C4-C5 11°; C3-C4-P6-C7 96°; C9-C10-C11-C12 161°; C10-C11-C12-C13 -64°; C11-C12-C13-N14 93°,0.00
2,C2-C3-C4-C5 102°; C3-C4-P6-C7 73°; C9-C10-C11-C12 144°; C10-C11-C12-C13 57°; C11-C12-C13-N14 25°,0.52
3,C2-C3-C4-C5 -95°; C3-C4-P6-C7 -63°; C9-C10-C11-C12 147°; C10-C11-C12-C13 73°; C11-C12-C13-N14 111°,0.61
4,C2-C3-C4-C5 -129°; C3-C4-P6-C7 58°; C9-C10-C11-C12 146°; C10-C11-C12-C13 73°; C11-C12-C13-N14 113°,0.95
5,C2-C3-C4-C5 -130°; C3-C4-P6-C7 158°; C9-C10-C11-C12 147°; C10-C11-C12-C13 -173°; C11-C12-C13-N14 56°,2.28

CC(=O)N[C@@H]1CC[C@]2(C#N)OC[C@@H]2C1

conformer,shape,ΔE (kcal/mol)
1,C1-C2-N4-C5 -178°; C2-N4-C5-C6 -163°,0.00
2,C1-C2-N4-C5 -177°; C2-N4-C5-C6 -157°,1.22
3,C1-C2-N4-C5 179°; C2-N4-C5-C6 59°,1.62
4,C1-C2-N4-C5 179°; C2-N4-C5-C6 61°,1.90
5,C1-C2-N4-C5 -178°; C2-N4-C5-C6 -161°,2.20

CC(=O)N[C@@H]1CC[C@]2(C#N)OC[C@H]2C1

conformer,shape,ΔE (kcal/mol)
1,C1-C2-N4-C5 178°; C2-N4-C5-C6 -159°; N4 on C5 axial; C9 on C8 axial; O11 on C8 equatorial; C12 on C13 equatorial,0.00
2,C1-C2-N4-C5 -174°; C2-N4-C5-C6 -76°; N4 on C5 axial; C9 on C8 axial; O11 on C8 equatorial; C12 on C13 equatorial,0.64
3,C1-C2-N4-C5 -176°; C2-N4-C5-C6 48°; N4 on C5 axial; C9 on C8 axial; O11 on C8 equatorial; C12 on C13 equatorial,2.86
4,C1-C2-N4-C5 -178°; C2-N4-C5-C6 66°,2.96
5,C1-C2-N4-C5 7°; C2-N4-C5-C6 -149°; N4 on C5 axial; C9 on C8 axial; O11 on C8 equatorial; C12 on C13 equatorial,3.16